# Conformers, calculated (gas phase, atoms numbered as in the SMILES, hydrogens last, ±0.4 kJ/mol)

## C(#CN1CC[C@@H]2CCCC[C@H]21)[C@@H]1CCCNC1

conformer: shape, relative energy (kJ/mol)
- 1: C5 on C6 equatorial; N3 on C11 equatorial; C1 on C12 equatorial, 0.0
- 2: differs in other angles, 18.3
- 3: differs in other angles, 24.2

## C(#CN1CC[C@@H]2CCCC[C@H]21)[C@H]1CCCNC1

- 1: C5 on C6 equatorial; N3 on C11 equatorial; C1 on C12 axial, 0.0
- 2: differs in other angles, 30.9

## C(#CN1CC[C@@H]2CCNC[C@H]2C1)c1csnn1

- 1: C5 on C6 equatorial; C12 on C11 equatorial, 0.0
- 2: differs in other angles, 22.1
- 3: differs in other angles, 23.7

## C(#CN1CCCSC1)c1cncc2cn[nH]c12

- 1: differs in other angles, 0.0
- 2: differs in other angles, 20.0
- 3: differs in other angles, 21.8
- 4: differs in other angles, 21.9
- 5: differs in other angles, 27.1